**Calculated enthalpies of isomers (gas phase, 298.15 K)**

C12H16O2 (±0.6 kcal/mol)

isomer	enthalpy above the lowest of these (kcal/mol)
CC(C)(CC(=O)O)Cc1ccccc1	0.0
CC(=O)O[C@H](C)Cc1ccc(C)cc1	4.5
CC(=O)OC(C)(C)Cc1ccccc1	5.3
CC(=O)O[C@H](C)CCc1ccccc1	6.7
CC(=O)OCC(C)(C)c1ccccc1	9.4
COC(=O)C(C)(C)Cc1ccccc1	10.7
COC(=O)CC(C)(C)c1ccccc1	12.8
C=C[C@H](C#CC)OC/C=C\CC(C)=O	99.3

C8H7N13OS (±0.3 kcal/mol)

isomer	enthalpy above the lowest of these (kcal/mol)
CC(=O)n1nnc(N)c1/C=N/c1snnc1/N=N/c1nnn[nH]1	0.0
CC(=O)n1nnc(N)c1/C=N\c1snnc1/N=N/c1nnn[nH]1	5.9

C6H9N5O4 (±0.7 kcal/mol)

isomer	enthalpy above the lowest of these (kcal/mol)
COC(=O)COC(=O)NCc1nnn[nH]1	0.0
CO[C@H](N)n1nnc(C(=O)OC(C)=O)n1	19.1
CNC(=O)n1nnnc1C(=O)OCOC	22.4
COC(=O)[C@H](NN)OC(=O)c1cnn[nH]1	28.1
O=C(O)NCc1nc(NO)ncc1NO	35.8
CO/N=C(\NN)c1nnc(OC(C)=O)o1	70.6
CC(C)Oc1nnnn1C(=O)C[N+](=O)[O-]	88.3

C13H11ClS (±0.7 kcal/mol)

isomer	enthalpy above the lowest of these (kcal/mol)
SCc1cccc(-c2ccc(Cl)cc2)c1	0.0
CSc1ccc(-c2ccc(Cl)cc2)cc1	1.5
Sc1cccc(Cc2ccccc2)c1Cl	1.9
S[C@H](c1ccccc1)c1ccc(Cl)cc1	4.5
C=C(C)c1ccc(-c2ccc(Cl)cc2)s1	12.1
C#C/C=C\S[C@H](C=C)c1ccc(Cl)cc1	71.7

C7H13NOS (±0.2 kcal/mol)

isomer	enthalpy above the lowest of these (kcal/mol)
C=C[C@H](N/C=C\SC)OC	0.0
C=C[C@H](N/C=C/SC)OC	2.4

C12H22FNO7S2 (±0.3 kcal/mol)

isomer	enthalpy above the lowest of these (kcal/mol)
CO[C@H]1O[C@H]([C@](CO)(NO)OC2CCSCC2)[C@H]1S(=O)(=O)CF	0.0
CO[C@H]1O[C@@H]([C@](CO)(NO)OC2CCSCC2)[C@@H]1S(=O)(=O)CF	0.7
CO[C@H]1O[C@H]([C@](CO)(NO)OC2CCSCC2)[C@@H]1S(=O)(=O)CF	5.0
CO[C@H]1O[C@@H]([C@@](CO)(NO)OC2CCSCC2)[C@H]1S(=O)(=O)CF	6.6